Computed electron affinities of radicals (isolated molecules, 298.15 K, from a machine-learned potential, ±2 kJ/mol)

radical: anion | electron affinity (kJ/mol)
- CSc1coc(C([O])=O)n1: CSc1coc(C(=O)[O-])n1 | 389.5
- [NH]c1cccc(NC[N+](=O)[O-])c1: [NH-]c1cccc(NC[N+](=O)[O-])c1 | 184.9
- Nc1cccc([N]C[N+](=O)[O-])c1: Nc1cccc([N-]C[N+](=O)[O-])c1 | 234.4
- [O]CCN1CC1: [O-]CCN1CC1 | 190.4
- [CH2]C(=O)OCCCCCCO: [CH2-]C(=O)OCCCCCCO | 214.4